**Enthalpies of isomers, calculated (isolated molecules, 298.15 K)**

C12H13FO (±3 kJ/mol)

isomer: ΔH relative to the lowest isomer listed (kJ/mol)
- O=C(/C=C/CCc1ccccc1)CF: 0.0
- C=C(C)/C=C(\O)Cc1ccc(F)cc1: 7.1

C10H16OS (±0.9 kJ/mol)

- C1C[C@@H]2[C@H]3CCSC[C@@H]3O[C@@H]2C1: 0.0
- C1C[C@@H]2[C@@H]3CCSC[C@H]3O[C@@H]2C1: 7.6
- C1C[C@@H]2[C@H]3CCSC[C@@H]3O[C@H]2C1: 59.0
- C1C[C@@H]2[C@@H]3CCSC[C@@H]3O[C@H]2C1: 64.4

C11H10N4O5S (±1.3 kJ/mol)

- O=C(C[C@@H](O[C@H](O)c1ccccc1)[N+](=O)[O-])c1nnsn1: 0.0
- O=C(C[C@@H](O[C@@H](O)c1ccccc1)[N+](=O)[O-])c1nnsn1: 3.1

C7H6F4O2 (±1 kJ/mol)

- C=C/C=C(\OC(F)(F)F)C(=O)CF: 0.0
- C=C/C=C(/OC(F)(F)F)C(=O)CF: 4.4

C8H5F3N4O3 (±1.2 kJ/mol)

- O=Cc1nnc(C/C=N/OC(F)(F)F)c(C=O)n1: 0.0
- O=Cc1nnc(C/C=N\OC(F)(F)F)c(C=O)n1: 5.6

C11H16N4O (±1.1 kJ/mol)

- C[C@@H](c1cncnn1)[C@H]1CC[C@@H](/C=N/O)C1: 0.0
- C[C@@H](c1cncnn1)[C@@H]1CC[C@H](/C=N/O)C1: 1.1
- C[C@@H](c1cncnn1)[C@@H]1CC[C@@H](/C=N/O)C1: 1.2
- C[C@@H](c1cncnn1)[C@@H]1CC[C@H](/C=N\O)C1: 4.8

C11H8F3NO2 (±3 kJ/mol)

- OCc1cnc2cc(OC(F)(F)F)ccc2c1: 0.0
- O=C[C@@H]1NC(=O)[C@H]1c1ccc(C(F)(F)F)cc1: 43.1

C10H22N4 (±1 kJ/mol)

- C[C@@H]1CCN[C@H]1NCC1(NN)CCC1: 0.0
- C[C@@H]1CCN[C@@H]1NCC1(NN)CCC1: 0.5